Computed reaction thermochemistry (gas phase, 298.15 K, from a machine-learned potential, ±0.7 kcal/mol):

reaction: heat of reaction (kcal/mol)
C#CCC(CCC(=O)O)=NO + [H][H] ⇌ C#CCC(CCC(=O)O)NO: -12.9
C#CCC(CCC(=O)O)=NO + CN ⇌ C#CCC(CCC(=O)NC)=NO + O: -6.7
C#CCC(Cc1ccc(F)cc1)=NO + [H][H] ⇌ C=CCC(Cc1ccc(F)cc1)=NO: -41.0
C#CCC(Cc1ccc(F)cc1)=NO + [H][H] ⇌ C#CCC(Cc1ccc(F)cc1)NO: -14.6
C#CCCC(=NO)c1ccc([N+](=O)[O-])cc1 + C ⇌ C#CC + CCC(=NO)c1ccc([N+](=O)[O-])cc1: 1.9
C#CCCC(=NO)c1ccc([N+](=O)[O-])cc1 + ClCl ⇌ C#CCCC(=NO)c1ccc([N+](=O)[O-])c(Cl)c1 + Cl: -21.8
C#CCCC(C)=NO + ClCl ⇌ C#CCC(Cl)C(C)=NO + Cl: -28.8
C#CCCC(C)=NO + C ⇌ C#C + CCCC(C)=NO: 7.1